## Enthalpies of isomers (calculated, isolated molecules, 298.15 K)

### C8H11NO4 (±2 kJ/mol)

isomer	enthalpy above the lowest of these (kJ/mol)
COC(=O)[C@H](O)CC(=O)CCC#N	0
C=C(C)/C=N/OC(=O)COC(C)=O	141
CC(=O)[C@H]1C[C@H]([N+](=O)[O-])CCC1=O	221

### C13H20N4S (±3 kJ/mol)

isomer	enthalpy above the lowest of these (kJ/mol)
C(=N\[C@]12CCNC[C@@H]1CCCCN2)/c1cscn1	0
C1Cc2nnsc2[C@H](CC[C@]23CCNC[C@H]2N3)C1	72

### C11H15FN2O (±1 kJ/mol)

isomer	enthalpy above the lowest of these (kJ/mol)
CO/C(CCN)=N/Cc1ccc(F)cc1	0
CO/C(CCN)=N\Cc1ccc(F)cc1	9

### C10H13NO2 (±1 kJ/mol)

isomer	enthalpy above the lowest of these (kJ/mol)
c1nc2c(o1)CO[C@H]1CCCC[C@@H]21	0
c1nc2c(o1)CO[C@H]1CCCC[C@H]21	0